# Reaction enthalpies from bond strengths, computed (gas phase, 298.15 K, bond dissociation enthalpies in kJ/mol, from a machine-learned potential, ±2 kJ/mol)

Nc1nnc(C(Cl)Cl)[nH]1 + C (methane) -> CC(Cl)Cl + Nc1nnc[nH]1
Broken: C-C in Nc1nnc(C(Cl)Cl)[nH]1 438.5, C-H in C (methane) 438.0
Formed: C-C in CC(Cl)Cl 369.6, C-H in Nc1nnc[nH]1 493.0
ΔH = 876.5 - 862.6 = 13.9 kJ/mol

Nc1nnc(NC(=O)c2ncc(C(=O)O)[nH]2)o1 + O (water) -> O=C(O)O + Nc1nnc(NC(=O)c2ncc[nH]2)o1
Broken: C-C in Nc1nnc(NC(=O)c2ncc(C(=O)O)[nH]2)o1 482.3, O-H in O (water) 496.4
Formed: C-O in O=C(O)O 465.2, C-H in Nc1nnc(NC(=O)c2ncc[nH]2)o1 506.5
ΔH = 978.7 - 971.7 = 7.0 kJ/mol

Nc1nncc(F)n1 + Br (hydrogen bromide) -> NBr + Fc1cnncn1
Broken: N-C in Nc1nncc(F)n1 476.4, Br-H in Br (hydrogen bromide) 364.7
Formed: N-Br in NBr 217.8, C-H in Fc1cnncn1 464.6
ΔH = 841.1 - 682.4 = 158.7 kJ/mol